## Conformers, computed (gas phase, atoms numbered as in the SMILES, hydrogens last, from a machine-learned potential, ±0.4 kJ/mol)

### CC(=O)C/N=C\CCO

| conformer | shape | ΔE (kJ/mol) |
| --- | --- | --- |
| 1 | C1-C2-C4-N5 92°; C2-C4-N5-C6 116°; N5-C6-C7-C8 -87°; C6-C7-C8-O9 83°; C7-C8-O9-H20 -76°; hydrogen bond O9-H···O3 1.89 Å | 0.0 |
| 2 | C1-C2-C4-N5 67°; C2-C4-N5-C6 83°; N5-C6-C7-C8 -118°; C6-C7-C8-O9 59°; C7-C8-O9-H20 55°; hydrogen bond O9-H···O3 2.13 Å | 1.9 |
| 3 | C1-C2-C4-N5 159°; C2-C4-N5-C6 77°; N5-C6-C7-C8 106°; C6-C7-C8-O9 -69°; C7-C8-O9-H20 173° | 9.1 |
| 4 | C1-C2-C4-N5 68°; C2-C4-N5-C6 77°; N5-C6-C7-C8 -99°; C6-C7-C8-O9 158°; C7-C8-O9-H20 -70° | 9.9 |

### CC(=O)C/N=C/CCl

| conformer | shape | ΔE (kJ/mol) |
| --- | --- | --- |
| 1 | C1-C2-C4-N5 26°; C2-C4-N5-C6 126°; N5-C6-C7-Cl8 123° | 0.0 |
| 2 | C1-C2-C4-N5 32°; C2-C4-N5-C6 128°; N5-C6-C7-Cl8 -123° | 0.4 |
| 3 | C1-C2-C4-N5 -156°; C2-C4-N5-C6 -78°; N5-C6-C7-Cl8 126° | 2.2 |

### CC(=O)C/N=C\CCl

| conformer | shape | ΔE (kJ/mol) |
| --- | --- | --- |
| 1 | C1-C2-C4-N5 75°; C2-C4-N5-C6 84°; N5-C6-C7-Cl8 119° | 0.0 |
| 2 | C1-C2-C4-N5 -29°; C2-C4-N5-C6 -151°; N5-C6-C7-Cl8 -178° | 0.0 |
| 3 | C1-C2-C4-N5 72°; C2-C4-N5-C6 92°; N5-C6-C7-Cl8 -177° | 0.2 |
| 4 | C1-C2-C4-N5 75°; C2-C4-N5-C6 89°; N5-C6-C7-Cl8 100° | 0.2 |

### CC(=O)C/N=C/CF

| conformer | shape | ΔE (kJ/mol) |
| --- | --- | --- |
| 1 | C1-C2-C4-N5 27°; C2-C4-N5-C6 130°; N5-C6-C7-F8 139° | 0.0 |
| 2 | C1-C2-C4-N5 33°; C2-C4-N5-C6 127°; N5-C6-C7-F8 2° | 6.4 |

### CC(=O)C/N=C\CF

| conformer | shape | ΔE (kJ/mol) |
| --- | --- | --- |
| 1 | C1-C2-C4-N5 -74°; C2-C4-N5-C6 -91°; N5-C6-C7-F8 -177° | 0.0 |
| 2 | C1-C2-C4-N5 -79°; C2-C4-N5-C6 -84°; N5-C6-C7-F8 -161° | 0.2 |
| 3 | C1-C2-C4-N5 174°; C2-C4-N5-C6 62°; N5-C6-C7-F8 21° | 0.4 |

### CC(=O)C/N=C/CN(C)C

| conformer | shape | ΔE (kJ/mol) |
| --- | --- | --- |
| 1 | C1-C2-C4-N5 28°; C2-C4-N5-C6 127°; N5-C6-C7-N8 132°; C6-C7-N8-C9 -69° | 0.0 |
| 2 | C1-C2-C4-N5 36°; C2-C4-N5-C6 127°; N5-C6-C7-N8 133°; C6-C7-N8-C9 -68° | 0.2 |
| 3 | C1-C2-C4-N5 32°; C2-C4-N5-C6 127°; N5-C6-C7-N8 -128°; C6-C7-N8-C9 -168° | 0.5 |
| 4 | C1-C2-C4-N5 15°; C2-C4-N5-C6 -125°; N5-C6-C7-N8 -130°; C6-C7-N8-C9 -169° | 1.6 |
| 5 | C1-C2-C4-N5 155°; C2-C4-N5-C6 88°; N5-C6-C7-N8 130°; C6-C7-N8-C9 -69° | 1.8 |